Enthalpies of isomers, computed (gas phase, 298.15 K):

C10H9FO2 (±0.2 kcal/mol)

isomer: relative enthalpy (kcal/mol)
- O=C1O[C@@H](c2ccccc2)C[C@@H]1F: 0.0
- O=C1O[C@@H](c2ccccc2)C[C@H]1F: 0.1

C11H13N3O2 (±0.3 kcal/mol)

- C#C[C@@H]1CCc2[nH]c([C@H](N)C(=O)OC)nc21: 0.0
- C#C[C@@H]1CCc2[nH]c([C@@H](N)C(=O)OC)nc21: 0.0

C9H12FNO2S (±0.2 kcal/mol)

- C[S@@](=O)[C@](N)(O)Cc1ccc(F)cc1: 0.0
- C[S@@](=O)[C@@](N)(O)Cc1ccc(F)cc1: 0.7

C3H5ClN2O3 (±0.4 kcal/mol)

- CC(=O)ONC(=O)NCl: 0.0
- NC(=O)[C@@H](Cl)C[N+](=O)[O-]: 6.4
- NC(=O)C[C@@H](Cl)[N+](=O)[O-]: 8.4
- N=C(C[N+](=O)[O-])OCCl: 32.9
- O=N[C@@H](CCl)C[N+](=O)[O-]: 74.2

C16H24O (±0.3 kcal/mol)

- CC(C)(C)[C@@H]1C[C@H](Cc2ccccc2)CCO1: 0.0
- CC(C)(C)[C@@H]1C[C@@H](Cc2ccccc2)CCO1: 1.9

C15H23N3O2 (±0.3 kcal/mol)

- CNc1ccn(C(=O)O[C@@H]2CCCN[C@H]3CCC[C@H]32)c1: 0.0
- CNc1ccn(C(=O)O[C@@H]2CCCN[C@@H]3CCC[C@H]32)c1: 1.4
- CNc1ccn(C(=O)O[C@@H]2CCCN[C@@H]3CCC[C@@H]32)c1: 1.5
- CNc1ccn(C(=O)O[C@@H]2CCCN[C@H]3CCC[C@@H]32)c1: 2.2

C8H12O2 (±0.2 kcal/mol)

- C=C(C)C/C(O)=C/C(C)=O: 0.0
- C=C(C)C/C(O)=C\C(C)=O: 8.6

C9H12ClN3O4S (±0.8 kcal/mol)

- COC(=O)[C@@H](Cl)C(C)(C)c1nnc(OC(N)=O)s1: 0.0
- COC(=O)c1nncc([C@@H](C)CS(N)(=O)=O)c1Cl: 31.2